# Calculated conformers of CO[C@H]1Cc2cncnc2C[C@@H]1NO (isolated molecules, atoms numbered as in the SMILES, hydrogens last, machine-learned potential, ±0.4 kJ/mol)

| conformer | shape | ΔE (kJ/mol) |
| --- | --- | --- |
| 1 | C1-O2-C3-C4 83°; C11-C12-N13-O14 -70°; C12-N13-O14-H27 127° | 0.00 |
| 2 | C1-O2-C3-C4 78°; C11-C12-N13-O14 155°; C12-N13-O14-H27 76°; hydrogen bond O14-H···O2 2.06 Å | 7.69 |
| 3 | C1-O2-C3-C4 165°; C11-C12-N13-O14 -171°; C12-N13-O14-H27 -126° | 9.25 |
| 4 | C1-O2-C3-C4 77°; C11-C12-N13-O14 64°; C12-N13-O14-H27 123° | 10.29 |
| 5 | C1-O2-C3-C4 -59°; C11-C12-N13-O14 78°; C12-N13-O14-H27 -125° | 12.43 |